# Calculated conformers (gas phase, atoms numbered as in the SMILES, hydrogens last, ±0.4 kJ/mol)

## C=Cc1cc(CO)n[nH]1

conformer  shape                                                                                   relative energy (kJ/mol)
1          C1-C2-C3-C4 -177°; C4-C5-C6-O7 -173°; C5-C6-O7-H16 -8°; hydrogen bond O7-H···N8 2.08 Å  0.00
2          C1-C2-C3-C4 0°; C4-C5-C6-O7 -176°; C5-C6-O7-H16 -5°; hydrogen bond O7-H···N8 2.07 Å     0.68
3          C1-C2-C3-C4 0°; C4-C5-C6-O7 62°; C5-C6-O7-H16 56°                                       1.74
4          C1-C2-C3-C4 180°; C4-C5-C6-O7 2°; C5-C6-O7-H16 -178°                                    6.89
5          C1-C2-C3-C4 0°; C4-C5-C6-O7 -1°; C5-C6-O7-H16 177°                                      7.51

## CN(C)[C@@H]1C[C@@H](C(=O)N[C@@H]2CCCc3n[nH]nc32)CO1

conformer  shape                                                                       relative energy (kJ/mol)
1          C1-N2-C4-C5 59°; C5-C6-C7-O8 47°; C6-C7-N9-C10 -172°; C7-N9-C10-C11 -79°    0.00
2          C1-N2-C4-C5 168°; C5-C6-C7-O8 50°; C6-C7-N9-C10 -173°; C7-N9-C10-C11 -79°   5.39
3          C1-N2-C4-C5 59°; C5-C6-C7-O8 -119°; C6-C7-N9-C10 -171°; C7-N9-C10-C11 -82°  8.60

## CN(C)[C@@H]1C[C@@H](C(=O)N[C@H]2CCCc3n[nH]nc32)CO1

conformer  shape                                                                                                        relative energy (kJ/mol)
1          C1-N2-C4-C5 -168°; C5-C6-C7-O8 -104°; C6-C7-N9-C10 176°; C7-N9-C10-C11 79°; hydrogen bond N9-H···O20 2.09 Å  0.00
2          C1-N2-C4-C5 -66°; C5-C6-C7-O8 -102°; C6-C7-N9-C10 -180°; C7-N9-C10-C11 78°; hydrogen bond N9-H···O20 2.08 Å  2.68
3          C1-N2-C4-C5 -167°; C5-C6-C7-O8 10°; C6-C7-N9-C10 176°; C7-N9-C10-C11 78°                                     5.16
4          C1-N2-C4-C5 -72°; C5-C6-C7-O8 34°; C6-C7-N9-C10 178°; C7-N9-C10-C11 75°                                      6.61
5          C1-N2-C4-C5 -175°; C5-C6-C7-O8 129°; C6-C7-N9-C10 173°; C7-N9-C10-C11 79°                                    6.72